Calculated bonds broken and formed (isolated molecules, 298.15 K, bond dissociation enthalpies in kJ/mol, ±2 kJ/mol)

CC(C)C(O)(C#N)Cc1ccc(C#N)cc1 + C (methane) → CC(C)C(C)(O)C#N + Cc1ccc(C#N)cc1: ΔH 12.8 kJ/mol
  broken: C-C in CC(C)C(O)(C#N)Cc1ccc(C#N)cc1 273.4, C-H in C (methane) 438.0
  formed: C-C in CC(C)C(C)(O)C#N 325.4, C-H in Cc1ccc(C#N)cc1 373.2

CC(C)C1CCCC(C=O)N1 + S (hydrogen sulfide) → O=CS + CC(C)C1CCCCN1: ΔH 7.7 kJ/mol
  broken: C-C in CC(C)C1CCCC(C=O)N1 320.5, S-H in S (hydrogen sulfide) 380.5
  formed: C-S in O=CS 309.2, C-H in CC(C)C1CCCCN1 384.1

COCC#CCCl + Cl (hydrogen chloride) → COC(Cl)C#CCCl + [H][H] (hydrogen): ΔH 58.8 kJ/mol
  broken: C-H in COCC#CCCl 347.1, Cl-H in Cl (hydrogen chloride) 431.1
  formed: C-Cl in COC(Cl)C#CCCl 284.0, H-H in [H][H] (hydrogen) 435.4